Calculated positions (Å), relaxed molecules. Atoms in the order of the SMILES, hydrogens last

Positions:
C1 -1.659 -1.093 2.988
C2 -1.026 -0.639 1.711
O3 -1.611 -0.233 0.739
O4 0.317 -0.747 1.773
C5 1.026 -0.299 0.624
C6 0.910 -1.143 -0.638
C7 1.332 -0.159 -1.741
C8 0.715 1.186 -1.338
C9 -0.698 1.396 -1.861
Cl10 -0.689 1.597 -3.638
C11 0.648 1.120 0.185
O12 0.376 2.025 0.929
H13 -2.733 -0.963 2.922
H14 -1.417 -2.139 3.163
H15 -1.258 -0.514 3.817
H16 2.068 -0.258 0.947
H17 -0.123 -1.454 -0.779
H18 1.538 -2.029 -0.603
H19 1.010 -0.475 -2.731
H20 2.419 -0.072 -1.762
H21 1.322 2.041 -1.634
H22 -1.341 0.553 -1.635
H23 -1.129 2.298 -1.438

Bonds of each atom but hydrogen, with their lengths:
C1: C2 1.496, H13 1.084, H14 1.088, H15 1.088
C2: C1 1.496, O3 1.205, O4 1.349
O3: C2 1.205
O4: C2 1.349, C5 1.423
C5: O4 1.423, C6 1.523, C11 1.533, H16 1.092
C6: C5 1.523, C7 1.537, H17 1.088, H18 1.087
C7: C6 1.537, C8 1.534, H19 1.088, H20 1.091
C8: C7 1.534, C9 1.521, C11 1.526, H21 1.090
C9: C8 1.521, Cl10 1.788, H22 1.084, H23 1.085
Cl10: C9 1.788
C11: C5 1.533, C8 1.526, O12 1.203
O12: C11 1.203

Double bonds: C2=O3, C11=O12

SMILES: CC(=O)O[C@H]1CC[C@@H](CCl)C1=O

---

Positions:
C1 2.370 -1.160 -1.426
C2 1.401 -0.339 -0.645
O3 0.547 0.375 -1.093
O4 1.614 -0.503 0.698
C5 0.787 0.123 1.613
O6 1.038 0.040 2.771
C7 -0.427 0.916 1.107
O8 -0.505 2.101 1.280
C9 -1.566 0.052 0.567
C10 -2.704 0.767 -0.076
O11 -1.469 -1.145 0.712
H12 2.215 -2.210 -1.188
H13 2.218 -0.985 -2.484
H14 3.385 -0.900 -1.134
H15 -2.330 1.307 -0.946
H16 -3.107 1.510 0.611
H17 -3.468 0.055 -0.370

Bonds of each atom but hydrogen, with their lengths:
C1: C2 1.491, H12 1.088, H13 1.083, H14 1.088
C2: C1 1.491, O3 1.200, O4 1.370
O3: C2 1.200
O4: C2 1.370, C5 1.383
C5: O4 1.383, O6 1.188, C7 1.536
O6: C5 1.188
C7: C5 1.536, O8 1.200, C9 1.528
O8: C7 1.200
C9: C7 1.528, C10 1.490, O11 1.210
C10: C9 1.490, H15 1.090, H16 1.089, H17 1.085
O11: C9 1.210

Double bonds: C2=O3, C5=O6, C7=O8, C9=O11

SMILES: CC(=O)OC(=O)C(=O)C(C)=O